Calculated isomers (isolated molecules, 298.15 K):

C14H12N6O3S (±0.3 kcal/mol):

isomer: relative enthalpy (kcal/mol)
O=C(COCC/C(=N\O)c1nnns1)c1ccc2ncncc2c1: 3.3
O=C(COCC/C(=N/O)c1nnns1)c1ccc2ncncc2c1: 0.0

C14H20N4O2S2 (±0.3 kcal/mol):

C=C[C@@H](CS[C@@H]1C[C@@H]2NCOC[C@@H]2CN1)C(=O)c1csnn1: 3.9
C=C[C@@H](CS[C@@H]1C[C@@H]2NCOC[C@H]2CN1)C(=O)c1csnn1: 1.9
C=C[C@@H](CS[C@@H]1C[C@H]2NCOC[C@H]2CN1)C(=O)c1csnn1: 1.4
C=C[C@@H](CS[C@@H]1C[C@H]2NCOC[C@@H]2CN1)C(=O)c1csnn1: 0.0

C11H19F3 (±0.2 kcal/mol):

CC(C)(C)[C@@H]1CCC[C@@H](C(F)(F)F)C1: 2.5
CC(C)(C)[C@@H]1CCC[C@H](C(F)(F)F)C1: 0.0

C13H19N3O (±0.3 kcal/mol):

O=Cc1[nH]ccc1CN[C@@]12CCCN[C@H]1CC2: 8.5
O=Cc1[nH]ccc1CN[C@@]12CCCN[C@@H]1CC2: 0.0

C9H14BClN2O2S (±0.3 kcal/mol):

OB(O)c1sncc1N[C@H]1CC[C@H](Cl)CC1: 0.6
OB(O)c1sncc1N[C@H]1CC[C@@H](Cl)CC1: 0.0

C12H18N2OS (±0.7 kcal/mol):

CN[C@@H]1NCCC[C@@H](/C=C/c2ccco2)S1: 44.9
N#C[C@@H]1CS[C@H](NCC2CCC2)[C@H](C=O)C1: 39.2
c1n[nH]cc1S[C@@H]1CCCC[C@H]2OCC[C@H]21: 26.9
c1nnsc1C[C@@H]1CC[C@H]2OCCC[C@@H]2C1: 22.4
CO[C@@H]1CCS[C@H]1CCCc1cnccn1: 22.1
O=C(C[C@@H]1CCCCSCC1)n1cccn1: 18.1
CS[C@@H]1CC[C@@H](N(C)c2ccccn2)OC1: 17.5
CN(c1nccs1)[C@@H]1CO[C@H]2CCCC[C@H]21: 16.9
CN1c2snc(C=O)c2CC[C@@H]1C(C)(C)C: 14.7
CC(=O)NC1(C[C@@H]2CC[C@@H](C#N)C2)CSC1: 10.9
CN(C)C[C@@H](S)C(=O)NCc1ccccc1: 6.7
CS[C@@]1(N)CCc2ccnc(CCO)c2C1: 0.0

C14H21F2N3O3 (±0.3 kcal/mol):

COC(=O)OC[C@@H](C)[C@@H]1CCC[C@@H]1[C@@H](C)n1nc(F)c(F)n1: 4.5
COC(=O)OC[C@@H](C)[C@@H]1CCC[C@H]1[C@@H](C)n1nc(F)c(F)n1: 0.2
COC(=O)OC[C@@H](C)[C@H]1CCC[C@@H]1[C@@H](C)n1nc(F)c(F)n1: 0.1
COC(=O)OC[C@@H](C)[C@@H]1CCC[C@H]1[C@H](C)n1nc(F)c(F)n1: 0.0

C5H7NO3S (±0.2 kcal/mol):

C#C[C@@H](N[S@@](C)=O)C(=O)O: 1.6
C#C[C@@H](N[S@](C)=O)C(=O)O: 0.0